Proton affinities of COC(=O)CP(=O)(O)O, computed (gas phase, 298.15 K, ±0.5 kcal/mol)

ion formed	atom	proton affinity (kcal/mol)
COC(=O)CP(O)(O)=[OH+]	O	208.8
COC(=[OH+])CP(=O)(O)O	O	207.2